Bond dissociation enthalpy by substituent, computed (gas phase, 298.15 K, ±2 kJ/mol)

substituent,molecule,product,bond dissociation enthalpy (kJ/mol)
fluoro,CC(=O)OCNC(=O)C(N)F,[CH2]OC(C)=O + [NH]C(=O)C(N)F,419
acetoxy,CC(=O)OCNC(=O)C(N)OC(C)=O,[CH2]OC(C)=O + CC(=O)OC(N)C([NH])=O,421
cyclopropyl,CC(=O)OCNC(=O)C(N)C1CC1,[CH2]OC(C)=O + [NH]C(=O)C(N)C1CC1,424
vinyl,C=CC(N)C(=O)NCOC(C)=O,C=CC(N)C([NH])=O + [CH2]OC(C)=O,425
nitro,CC(=O)OCNC(=O)C(N)[N+](=O)[O-],[CH2]OC(C)=O + [NH]C(=O)C(N)[N+](=O)[O-],427

substituent,molecule,product,bond dissociation enthalpy (kJ/mol)
methylsulfonyl,CS(=O)(=O)C(N)NC(=O)c1ccccc1,CS(=O)(=O)[C](N)NC(=O)c1ccccc1 + [H],362
hydroxymethyl,NC(CO)NC(=O)c1ccccc1,N[C](CO)NC(=O)c1ccccc1 + [H],384
isopropyl,CC(C)C(N)NC(=O)c1ccccc1,CC(C)[C](N)NC(=O)c1ccccc1 + [H],389
methoxy,COC(N)NC(=O)c1ccccc1,CO[C](N)NC(=O)c1ccccc1 + [H],394
acetoxy,CC(=O)OC(N)NC(=O)c1ccccc1,CC(=O)O[C](N)NC(=O)c1ccccc1 + [H],395

substituent,molecule,product,bond dissociation enthalpy (kJ/mol)
cyclopropyl,CCC(=O)Nc1cccc(C2CC2)c1,CCC(=O)Nc1[c]ccc(C2CC2)c1 + [H],473
formyl,CCC(=O)Nc1cccc(C=O)c1,CCC(=O)Nc1[c]ccc(C=O)c1 + [H],474
methoxycarbonyl,CCC(=O)Nc1cccc(C(=O)OC)c1,CCC(=O)Nc1[c]ccc(C(=O)OC)c1 + [H],475
acetamido,CCC(=O)Nc1cccc(NC(C)=O)c1,CCC(=O)Nc1[c]ccc(NC(C)=O)c1 + [H],476
methylthio,CCC(=O)Nc1cccc(SC)c1,CCC(=O)Nc1[c]ccc(SC)c1 + [H],476